A molecule relaxed and distorted: calculated positions (Å); atoms in the order of the SMILES, hydrogens last

N#CC[C@@H](c1ccccc1)C1CC1

1.524 eV higher:
atom x y z
N1 -2.546 1.615 1.729
C2 -1.401 1.564 1.724
C3 0.027 1.526 1.454
C4 0.433 0.773 0.246
C5 0.157 -0.649 0.314
C6 -1.080 -1.262 0.188
C7 -1.321 -2.529 0.406
C8 -0.282 -3.402 0.670
C9 0.989 -2.851 0.822
C10 1.303 -1.531 0.658
C11 -0.204 1.391 -0.994
C12 0.484 1.197 -2.296
C13 0.436 2.554 -1.682
H14 0.488 1.202 2.351
H15 0.417 2.645 1.434
H16 1.580 0.921 0.169
H17 -1.987 -0.582 0.012
H18 -2.320 -2.933 0.233
H19 -0.427 -4.482 0.764
H20 1.832 -3.575 1.009
H21 2.183 -1.138 0.729
H22 -1.260 1.374 -1.050
H23 1.484 0.703 -2.349
H24 -0.147 1.108 -3.242
H25 -0.113 3.434 -2.071
H26 1.420 2.947 -1.313

Relaxed:
atom x y z
N1 -2.565 1.646 1.799
C2 -1.415 1.621 1.678
C3 0.035 1.588 1.482
C4 0.440 0.804 0.217
C5 0.170 -0.677 0.359
C6 -1.115 -1.204 0.226
C7 -1.337 -2.568 0.376
C8 -0.279 -3.426 0.657
C9 1.005 -2.912 0.789
C10 1.223 -1.546 0.643
C11 -0.187 1.409 -1.015
C12 0.500 1.234 -2.333
C13 0.485 2.584 -1.665
H14 0.492 1.144 2.366
H15 0.383 2.617 1.399
H16 1.523 0.929 0.129
H17 -1.950 -0.552 0.010
H18 -2.339 -2.961 0.271
H19 -0.454 -4.487 0.768
H20 1.836 -3.571 1.001
H21 2.227 -1.150 0.743
H22 -1.269 1.410 -1.030
H23 1.430 0.686 -2.336
H24 -0.112 1.095 -3.211
H25 -0.136 3.356 -2.092
H26 1.411 2.933 -1.229